Bond dissociation enthalpy by substituent, computed (gas phase, 298.15 K, ±0.5 kcal/mol)

{"substituent": "vinyl", "molecule": "C=CC1CCN(C(N)=O)CC1", "product": "C=C[C]1CCN(C(N)=O)CC1 + [H]", "bond_dissociation_enthalpy_kcal_per_mol": 83.2}
{"substituent": "formyl", "molecule": "NC(=O)N1CCC(C=O)CC1", "product": "NC(=O)N1CC[C](C=O)CC1 + [H]", "bond_dissociation_enthalpy_kcal_per_mol": 86.4}
{"substituent": "ethynyl", "molecule": "C#CC1CCN(C(N)=O)CC1", "product": "C#C[C]1CCN(C(N)=O)CC1 + [H]", "bond_dissociation_enthalpy_kcal_per_mol": 87.2}
{"substituent": "acetyl", "molecule": "CC(=O)C1CCN(C(N)=O)CC1", "product": "CC(=O)[C]1CCN(C(N)=O)CC1 + [H]", "bond_dissociation_enthalpy_kcal_per_mol": 88.4}
{"substituent": "phenyl", "molecule": "NC(=O)N1CCC(c2ccccc2)CC1", "product": "NC(=O)N1CC[C](c2ccccc2)CC1 + [H]", "bond_dissociation_enthalpy_kcal_per_mol": 88.5}
{"substituent": "cyano", "molecule": "N#CC1CCN(C(N)=O)CC1", "product": "N#C[C]1CCN(C(N)=O)CC1 + [H]", "bond_dissociation_enthalpy_kcal_per_mol": 90.0}
{"substituent": "methoxycarbonyl", "molecule": "COC(=O)C1CCN(C(N)=O)CC1", "product": "COC(=O)[C]1CCN(C(N)=O)CC1 + [H]", "bond_dissociation_enthalpy_kcal_per_mol": 90.2}
{"substituent": "carboxy", "molecule": "NC(=O)N1CCC(C(=O)O)CC1", "product": "NC(=O)N1CC[C](C(=O)O)CC1 + [H]", "bond_dissociation_enthalpy_kcal_per_mol": 90.2}
{"substituent": "amino", "molecule": "NC(=O)N1CCC(N)CC1", "product": "N[C]1CCN(C(N)=O)CC1 + [H]", "bond_dissociation_enthalpy_kcal_per_mol": 91.1}
{"substituent": "carbamoyl", "molecule": "NC(=O)C1CCN(C(N)=O)CC1", "product": "NC(=O)[C]1CCN(C(N)=O)CC1 + [H]", "bond_dissociation_enthalpy_kcal_per_mol": 91.2}
{"substituent": "dimethylamino", "molecule": "CN(C)C1CCN(C(N)=O)CC1", "product": "CN(C)[C]1CCN(C(N)=O)CC1 + [H]", "bond_dissociation_enthalpy_kcal_per_mol": 91.8}
{"substituent": "methylthio", "molecule": "CSC1CCN(C(N)=O)CC1", "product": "CS[C]1CCN(C(N)=O)CC1 + [H]", "bond_dissociation_enthalpy_kcal_per_mol": 92.4}
{"substituent": "mercapto", "molecule": "NC(=O)N1CCC(S)CC1", "product": "NC(=O)N1CC[C](S)CC1 + [H]", "bond_dissociation_enthalpy_kcal_per_mol": 93.4}
{"substituent": "nitro", "molecule": "NC(=O)N1CCC([N+](=O)[O-])CC1", "product": "NC(=O)N1CC[C]([N+](=O)[O-])CC1 + [H]", "bond_dissociation_enthalpy_kcal_per_mol": 93.6}
{"substituent": "hydroxy", "molecule": "NC(=O)N1CCC(O)CC1", "product": "NC(=O)N1CC[C](O)CC1 + [H]", "bond_dissociation_enthalpy_kcal_per_mol": 94.0}
{"substituent": "methoxy", "molecule": "COC1CCN(C(N)=O)CC1", "product": "CO[C]1CCN(C(N)=O)CC1 + [H]", "bond_dissociation_enthalpy_kcal_per_mol": 95.0}
{"substituent": "acetamido", "molecule": "CC(=O)NC1CCN(C(N)=O)CC1", "product": "CC(=O)N[C]1CCN(C(N)=O)CC1 + [H]", "bond_dissociation_enthalpy_kcal_per_mol": 95.1}
{"substituent": "cyclopropyl", "molecule": "NC(=O)N1CCC(C2CC2)CC1", "product": "NC(=O)N1CC[C](C2CC2)CC1 + [H]", "bond_dissociation_enthalpy_kcal_per_mol": 95.8}
{"substituent": "methylsulfonyl", "molecule": "CS(=O)(=O)C1CCN(C(N)=O)CC1", "product": "CS(=O)(=O)[C]1CCN(C(N)=O)CC1 + [H]", "bond_dissociation_enthalpy_kcal_per_mol": 96.5}
{"substituent": "chloro", "molecule": "NC(=O)N1CCC(Cl)CC1", "product": "NC(=O)N1CC[C](Cl)CC1 + [H]", "bond_dissociation_enthalpy_kcal_per_mol": 96.8}
{"substituent": "tert-butyl", "molecule": "CC(C)(C)C1CCN(C(N)=O)CC1", "product": "CC(C)(C)[C]1CCN(C(N)=O)CC1 + [H]", "bond_dissociation_enthalpy_kcal_per_mol": 97.1}
{"substituent": "isopropyl", "molecule": "CC(C)C1CCN(C(N)=O)CC1", "product": "CC(C)[C]1CCN(C(N)=O)CC1 + [H]", "bond_dissociation_enthalpy_kcal_per_mol": 97.1}
{"substituent": "methyl", "molecule": "CC1CCN(C(N)=O)CC1", "product": "C[C]1CCN(C(N)=O)CC1 + [H]", "bond_dissociation_enthalpy_kcal_per_mol": 97.2}
{"substituent": "hydroxymethyl", "molecule": "NC(=O)N1CCC(CO)CC1", "product": "NC(=O)N1CC[C](CO)CC1 + [H]", "bond_dissociation_enthalpy_kcal_per_mol": 97.5}
{"substituent": "aminomethyl", "molecule": "NCC1CCN(C(N)=O)CC1", "product": "NC[C]1CCN(C(N)=O)CC1 + [H]", "bond_dissociation_enthalpy_kcal_per_mol": 97.5}
{"substituent": "ethyl", "molecule": "CCC1CCN(C(N)=O)CC1", "product": "CC[C]1CCN(C(N)=O)CC1 + [H]", "bond_dissociation_enthalpy_kcal_per_mol": 97.7}
{"substituent": "benzyl", "molecule": "NC(=O)N1CCC(Cc2ccccc2)CC1", "product": "NC(=O)N1CC[C](Cc2ccccc2)CC1 + [H]", "bond_dissociation_enthalpy_kcal_per_mol": 97.7}
{"substituent": "bromo", "molecule": "NC(=O)N1CCC(Br)CC1", "product": "NC(=O)N1CC[C](Br)CC1 + [H]", "bond_dissociation_enthalpy_kcal_per_mol": 97.8}
{"substituent": "H", "molecule": "NC(=O)N1CCCCC1", "product": "NC(=O)N1CC[CH]CC1 + [H]", "bond_dissociation_enthalpy_kcal_per_mol": 98.9}
{"substituent": "fluoro", "molecule": "NC(=O)N1CCC(F)CC1", "product": "NC(=O)N1CC[C](F)CC1 + [H]", "bond_dissociation_enthalpy_kcal_per_mol": 99.0}
{"substituent": "trifluoromethyl", "molecule": "NC(=O)N1CCC(C(F)(F)F)CC1", "product": "NC(=O)N1CC[C](C(F)(F)F)CC1 + [H]", "bond_dissociation_enthalpy_kcal_per_mol": 99.3}
{"substituent": "acetoxy", "molecule": "CC(=O)OC1CCN(C(N)=O)CC1", "product": "CC(=O)O[C]1CCN(C(N)=O)CC1 + [H]", "bond_dissociation_enthalpy_kcal_per_mol": 99.3}